## Geometry, computed (gas phase, Å, at the energy minimum)

47
C16H24FNO3S2
H 0.26 4.39 -0.15
C 0.89 1.34 -1.73
F -1.24 -4.90 2.95
H -0.21 3.10 -2.17
H -0.14 3.73 1.44
H -4.15 3.98 -1.67
H -0.87 1.60 0.38
H -3.48 1.69 -0.92
C -0.80 2.52 -0.23
C -0.89 -3.72 2.35
H 0.76 -1.42 2.15
C 0.17 3.47 0.43
C 2.04 2.17 -1.13
H -1.74 0.49 -1.89
C -3.51 3.35 -2.28
H 2.91 0.01 1.73
S 2.85 -2.35 1.60
H -2.81 3.98 -2.82
O -2.07 3.10 -0.39
H 2.97 1.61 -1.13
C -1.08 -2.51 0.31
C -1.69 1.55 -2.16
H -1.51 -1.63 0.82
H 4.47 -0.76 1.29
C -2.77 2.36 -1.41
C -0.39 2.16 -1.65
C 0.76 0.03 -1.07
C 0.62 -3.58 2.36
H -1.80 1.63 -3.24
H 2.18 3.06 -1.73
H 3.17 -0.60 0.06
H -2.36 -3.93 1.00
H 1.03 -4.46 1.87
S 1.78 2.65 0.60
C 0.43 -2.29 0.19
H 0.98 -3.54 3.38
C 1.05 -2.32 1.60
H -4.13 2.82 -3.01
H -1.51 -2.55 -0.69
H -1.36 -2.92 2.94
H 0.86 -3.13 -0.37
N -1.37 -3.76 0.99
C 3.39 -0.75 1.11
H 1.13 1.16 -2.78
O 3.26 -3.30 0.60
C 0.66 -1.03 -0.52
O 3.25 -2.53 2.97

Structure: C[C@H]1C[C@H]2[C@@H](CSC[C@H]2C#C[C@@H]2CN[C@@H](F)C[C@H]2S(C)(=O)=O)O1

27
C12H11NO3
H 2.15 2.93 -0.40
O -3.96 -0.95 -1.85
O -2.37 -0.99 0.31
C 0.29 -1.29 0.24
C 1.33 0.97 -0.15
C 1.87 -2.60 -1.22
C 1.22 4.15 1.78
H -2.20 -0.26 -2.66
C -2.59 -1.09 -2.07
H -4.08 -0.85 -0.90
H 1.77 0.57 -1.05
H -0.27 -1.79 1.03
C -0.02 0.64 1.83
H 2.25 -2.07 0.78
C 1.55 -2.03 -0.05
C 0.21 1.96 2.21
N 1.41 5.25 2.08
C -1.84 -1.12 -0.76
H 2.81 -3.11 -1.34
C 0.99 2.78 1.40
H 1.19 -2.57 -2.06
C 0.54 0.14 0.66
O -0.53 -1.31 -0.95
H -2.38 -2.01 -2.61
H -0.23 2.35 3.11
H -0.65 0.00 2.43
C 1.55 2.29 0.22

Structure: C=C[C@H](OC(=O)CO)c1ccc(C#N)cc1

22
C8H10N2O2
H 1.71 0.98 0.15
H 2.03 -1.36 0.89
C 1.40 0.57 -1.93
H 2.45 0.74 -2.18
H -2.55 0.79 2.21
C 1.29 0.18 -0.46
C -0.16 -0.02 -0.07
H -2.72 -1.55 -1.39
C -0.76 0.50 1.08
N 0.01 1.24 2.08
N -0.90 -0.74 -0.93
H -3.91 -0.58 0.58
H 1.02 -0.22 -2.57
C -2.11 0.34 1.33
H 3.11 -0.98 -0.45
C 2.07 -1.11 -0.17
C -2.19 -0.94 -0.67
C -2.85 -0.41 0.43
O -0.53 2.21 2.59
H 1.65 -1.93 -0.74
H 0.85 1.48 -2.14
O 1.12 0.82 2.37

Structure: CC(C)c1ncccc1[N+](=O)[O-]

27
C12H10N2O3
C 1.09 -1.33 0.01
C 2.43 -3.29 -2.72
H -4.74 4.59 1.91
C -2.65 3.33 0.95
O -0.37 0.63 1.46
H -1.60 1.79 -1.33
C -1.30 1.55 -0.33
H 2.32 -3.29 -3.80
H -3.37 5.71 1.77
H 2.72 -3.18 1.06
H -3.82 5.07 3.37
H 3.81 -4.94 -2.71
C -1.71 2.19 0.87
O -3.16 3.82 -0.03
N 1.74 -2.37 -2.06
H 4.01 -4.90 -0.21
C 0.30 -0.43 -0.60
H 1.20 -1.32 1.09
C -3.76 4.85 2.31
C 3.38 -4.20 -0.73
O -2.86 3.74 2.20
C 1.85 -2.34 -0.72
N -1.16 1.65 1.93
C 2.66 -3.24 -0.02
H 0.20 -0.45 -1.67
C 3.27 -4.22 -2.11
C -0.46 0.58 0.11

Structure: COC(=O)c1cc(/C=C/c2ccccn2)on1

27
C12H10N2O3
N 3.21 -0.32 0.32
H 3.05 -4.94 0.25
N -1.79 0.80 -0.10
O 3.53 -2.96 -0.17
C 0.80 2.27 0.51
H -5.12 0.44 -0.44
H -2.98 -0.80 -0.57
C 1.37 0.95 0.32
H -0.54 3.81 0.67
C -0.46 2.75 0.47
O 2.72 0.94 0.51
C -1.74 2.10 0.21
H -5.04 2.88 0.13
C 2.17 -1.06 0.02
H 3.36 -4.58 -1.45
C -2.98 0.25 -0.32
H -2.82 3.93 0.55
O 1.32 -3.19 -0.55
H 1.57 3.00 0.73
C -4.13 2.30 0.07
H -0.03 -0.65 -0.21
C 2.28 -2.51 -0.26
H 4.72 -4.58 -0.29
C -4.18 0.95 -0.25
C 0.96 -0.31 0.00
C -2.90 2.88 0.30
C 3.66 -4.36 -0.43

Structure: COC(=O)c1cc(/C=C\c2ccccn2)on1

30
C12H15N3
C 2.66 -3.33 -0.03
H 1.07 0.98 -2.28
C 1.55 -1.73 -1.45
H -1.13 0.30 1.21
H 1.09 -0.95 1.80
N 0.38 1.02 -1.55
C -2.23 2.85 0.03
C 2.20 -2.63 1.08
N -0.46 2.07 -1.49
C -0.74 0.72 0.30
H -2.24 3.63 -0.74
C 1.08 -1.02 -0.34
H -3.61 1.37 0.79
C 1.42 -1.49 0.93
H 2.46 -2.97 2.08
C -3.60 2.17 0.05
H 3.49 -5.08 -0.65
H -1.89 2.72 2.16
C -1.92 3.49 1.38
H -4.38 2.88 0.31
H -0.96 3.99 1.36
H 3.39 -4.92 1.00
H -3.83 1.74 -0.92
H 1.27 -1.41 -2.45
N 3.50 -4.44 0.13
H 2.68 -3.40 -2.18
H -2.69 4.21 1.65
C 2.33 -2.86 -1.30
C 0.26 0.18 -0.49
C -1.16 1.89 -0.37

Structure: CC(C)c1cc(-c2ccc(N)cc2)[nH]n1